**Calculated reaction enthalpies from bond strengths (gas phase, 298.15 K, bond dissociation enthalpies in kJ/mol, machine-learned potential, ±3 kJ/mol)**

CS(=O)(=O)CC=CC(=O)CCc1ccccc1 + chloromethane (CCl) -> CCC(=O)C=CCS(C)(=O)=O + chloromethylbenzene (ClCc1ccccc1); broken C-C in CS(=O)(=O)CC=CC(=O)CCc1ccccc1 308.0, C-Cl in chloromethane (CCl) 349.7; formed C-C in CCC(=O)C=CCS(C)(=O)=O 352.5, C-Cl in chloromethylbenzene (ClCc1ccccc1) 299.6; ΔH 657.7 - 652.1 = 5.6 kJ/mol

CC(=O)CCc1cccc(N)c1 + hydrogen peroxide (OO) -> Nc1cccc(CO)c1 + CC(=O)CO; broken C-C in CC(=O)CCc1cccc(N)c1 303.7, O-O in hydrogen peroxide (OO) 209.5; formed C-O in Nc1cccc(CO)c1 341.4, C-O in CC(=O)CO 378.1; ΔH 513.2 - 719.5 = -206.3 kJ/mol